## Isomers (calculated, isolated molecules, 298.15 K)

### C17H18N4O (±0.04 eV)

isomer	ΔH relative to the lowest isomer listed (eV)
CC[C@](Nc1ccncc1)(C(C)=O)c1ccc2[nH]cnc2c1	0.000
O[C@H](c1nnnc2c1CCCCC2)c1cccc2cc[nH]c12	1.674
c1cc(CCn2cnc3c2CCOCC3)c2ccnnc2c1	1.547
CCOc1[nH]ccc1Nc1ccc(Cc2cnccn2)cc1	1.442
N#C[C@H]1CC[C@@H]2C[C@]2(C(=O)[C@H](C#N)CNc2cccnc2)C1	1.657
C(#Cc1[nH]nc2c1CCCCCC2)c1ccc2c(n1)OCN2	2.644

### C4H12NPSi (±0.007 eV)

isomer	ΔH relative to the lowest isomer listed (eV)
CP(C)/C=N/C[SiH3]	0.000
CP(C)/C=N\C[SiH3]	0.095

### C8H10ClNSi (±0.009 eV)

isomer	ΔH relative to the lowest isomer listed (eV)
[SiH3]C/N=C/c1ccc(Cl)cc1	0.000
[SiH3]C/N=C\c1ccc(Cl)cc1	0.245

### C8H12O2 (±0.02 eV)

isomer	ΔH relative to the lowest isomer listed (eV)
C/C=C/C(=O)CCC(C)=O	0.000
C/C=C/C(=O)OCC1CC1	0.693
O=C(/C=C\O)CC1CCC1	0.603